## Addition of bromine to the C=C bond with BrBr by substituent (calculated, isolated molecules, 298.15 K, from a machine-learned potential, ±0.8 kcal/mol)

substituent: molecule; product; reaction enthalpy (kcal/mol)
amino: NC1C=C1c1ccc(C(F)(F)F)cc1; NC1C(Br)C1(Br)c1ccc(C(F)(F)F)cc1; -41.6
ethynyl: C#CC1C=C1c1ccc(C(F)(F)F)cc1; C#CC1C(Br)C1(Br)c1ccc(C(F)(F)F)cc1; -41.7
H: FC(F)(F)c1ccc(C2=CC2)cc1; FC(F)(F)c1ccc(C2(Br)CC2Br)cc1; -44.5
tert-butyl: CC(C)(C)C1C=C1c1ccc(C(F)(F)F)cc1; CC(C)(C)C1C(Br)C1(Br)c1ccc(C(F)(F)F)cc1; -41.5
methoxycarbonyl: COC(=O)C1C=C1c1ccc(C(F)(F)F)cc1; COC(=O)C1C(Br)C1(Br)c1ccc(C(F)(F)F)cc1; -40.4
acetamido: CC(=O)NC1C=C1c1ccc(C(F)(F)F)cc1; CC(=O)NC1C(Br)C1(Br)c1ccc(C(F)(F)F)cc1; -40.4